## Computed proton affinities (isolated molecules, 298.15 K, ±2 kJ/mol)

### CCS(=O)(=O)NCC(N)=O

{"ion_formed": "CCS(=O)(=O)NCC(N)=[OH+]", "atom": "O", "proton_affinity_kj_per_mol": 896}

### CCS(=O)(=O)NCC=O

{"ion_formed": "CCS(=O)(=[OH+])NCC=O", "atom": "O", "proton_affinity_kj_per_mol": 841}